Acidities of NCSCCO, computed (isolated molecules, 298.15 K, from a machine-learned potential, ±0.4 kcal/mol)

ion formed	atom	deprotonation enthalpy (kcal/mol)
NCSCC[O-]	O	364.5